**Conformers, computed (gas phase, atoms numbered as in the SMILES, hydrogens last, machine-learned potential, ±0.1 kcal/mol)**

**CO[C@@H]1CC[C@@H](C(F)(F)F)[C@@H](CN)C1**

{"conformer": "1", "shape": "C1-O2-C3-C4 -70°; C5-C6-C7-F8 74°; C6-C11-C12-N13 -56°; C11-C12-N13-H27 -155°; O2 on C3 axial; C7 on C6 axial; C12 on C11 equatorial", "delta_e_kcal_per_mol": 0.00}
{"conformer": "2", "shape": "C1-O2-C3-C4 -162°; C5-C6-C7-F8 53°; C6-C11-C12-N13 174°; C11-C12-N13-H27 64°; O2 on C3 equatorial; C7 on C6 equatorial; C12 on C11 axial", "delta_e_kcal_per_mol": 0.07}
{"conformer": "3", "shape": "C1-O2-C3-C4 -163°; C5-C6-C7-F8 -165°; C6-C11-C12-N13 -57°; C11-C12-N13-H27 66°; O2 on C3 axial; C7 on C6 axial; C12 on C11 equatorial", "delta_e_kcal_per_mol": 0.47}
{"conformer": "4", "shape": "C1-O2-C3-C4 -160°; C5-C6-C7-F8 -63°; C6-C11-C12-N13 62°; C11-C12-N13-H27 160°; O2 on C3 equatorial; C7 on C6 equatorial; C12 on C11 axial", "delta_e_kcal_per_mol": 1.22}
{"conformer": "5", "shape": "C1-O2-C3-C4 -163°; C5-C6-C7-F8 56°; C6-C11-C12-N13 -89°; C11-C12-N13-H27 -54°; O2 on C3 equatorial; C7 on C6 equatorial; C12 on C11 axial", "delta_e_kcal_per_mol": 1.35}

**NC[C@@H](CB(O)O)[N+](=O)[O-]**

{"conformer": "1", "shape": "H11-N1-C2-C3 72°; N1-C2-C3-C4 54°; C2-C3-C4-B5 -71°; C3-C4-B5-O6 144°; C4-B5-O6-H18 -9°", "delta_e_kcal_per_mol": 0.00}
{"conformer": "2", "shape": "H11-N1-C2-C3 54°; N1-C2-C3-C4 -64°; C2-C3-C4-B5 177°; C3-C4-B5-O6 -147°; C4-B5-O6-H18 7°", "delta_e_kcal_per_mol": 0.20}
{"conformer": "3", "shape": "H11-N1-C2-C3 -61°; N1-C2-C3-C4 173°; C2-C3-C4-B5 172°; C3-C4-B5-O6 28°; C4-B5-O6-H18 -179°", "delta_e_kcal_per_mol": 0.34}
{"conformer": "4", "shape": "H11-N1-C2-C3 78°; N1-C2-C3-C4 59°; C2-C3-C4-B5 -68°; C3-C4-B5-O6 137°; C4-B5-O6-H18 176°", "delta_e_kcal_per_mol": 2.68}
{"conformer": "5", "shape": "H11-N1-C2-C3 -69°; N1-C2-C3-C4 -177°; C2-C3-C4-B5 175°; C3-C4-B5-O6 -165°; C4-B5-O6-H18 -179°", "delta_e_kcal_per_mol": 4.53}

**O=C(O)C/C=C\[C@@H]1C[C@@H]1C(F)(F)F**

{"conformer": "1", "shape": "O1-C2-O3-H14 1°; O1-C2-C4-C5 -98°; C2-C4-C5-C6 83°; C5-C6-C7-C8 -157°; C8-C9-C10-F11 -25°", "delta_e_kcal_per_mol": 0.00}
{"conformer": "2", "shape": "O1-C2-O3-H14 -1°; O1-C2-C4-C5 92°; C2-C4-C5-C6 98°; C5-C6-C7-C8 -161°; C8-C9-C10-F11 -26°", "delta_e_kcal_per_mol": 0.52}
{"conformer": "3", "shape": "O1-C2-O3-H14 1°; O1-C2-C4-C5 9°; C2-C4-C5-C6 147°; C5-C6-C7-C8 174°; C8-C9-C10-F11 94°", "delta_e_kcal_per_mol": 0.72}
{"conformer": "4", "shape": "O1-C2-O3-H14 0°; O1-C2-C4-C5 -18°; C2-C4-C5-C6 -130°; C5-C6-C7-C8 157°; C8-C9-C10-F11 96°", "delta_e_kcal_per_mol": 0.74}
{"conformer": "5", "shape": "O1-C2-O3-H14 1°; O1-C2-C4-C5 -108°; C2-C4-C5-C6 107°; C5-C6-C7-C8 -53°; C8-C9-C10-F11 -146°", "delta_e_kcal_per_mol": 0.88}

**O=C(O)C/C=C\[C@@H]1C[C@H]1C(F)(F)F**

{"conformer": "1", "shape": "O1-C2-O3-H14 2°; O1-C2-C4-C5 23°; C2-C4-C5-C6 -101°; C5-C6-C7-C8 129°; C8-C9-C10-F11 -86°", "delta_e_kcal_per_mol": 0.00}
{"conformer": "2", "shape": "O1-C2-O3-H14 1°; O1-C2-C4-C5 -102°; C2-C4-C5-C6 109°; C5-C6-C7-C8 -48°; C8-C9-C10-F11 -86°", "delta_e_kcal_per_mol": 0.53}
{"conformer": "3", "shape": "O1-C2-O3-H14 0°; O1-C2-C4-C5 -4°; C2-C4-C5-C6 113°; C5-C6-C7-C8 -55°; C8-C9-C10-F11 34°", "delta_e_kcal_per_mol": 0.93}
{"conformer": "4", "shape": "O1-C2-O3-H14 0°; O1-C2-C4-C5 5°; C2-C4-C5-C6 128°; C5-C6-C7-C8 151°; C8-C9-C10-F11 33°", "delta_e_kcal_per_mol": 1.09}
{"conformer": "5", "shape": "O1-C2-O3-H14 0°; O1-C2-C4-C5 -8°; C2-C4-C5-C6 -139°; C5-C6-C7-C8 -50°; C8-C9-C10-F11 154°", "delta_e_kcal_per_mol": 1.22}

**NC(=O)CNC(=O)NCC(=O)O**

{"conformer": "1", "shape": "H13-N1-C2-O3 -5°; N1-C2-C4-N5 -69°; C2-C4-N5-C6 80°; C4-N5-C6-O7 4°; N5-C6-N8-C9 -172°; hydrogen bond N1-H···O7 2.03 Å", "delta_e_kcal_per_mol": 0.00}
{"conformer": "2", "shape": "H13-N1-C2-O3 -9°; N1-C2-C4-N5 16°; C2-C4-N5-C6 -88°; C4-N5-C6-O7 -11°; N5-C6-N8-C9 -158°; hydrogen bond N1-H···O11 2.21 Å", "delta_e_kcal_per_mol": 0.39}
{"conformer": "3", "shape": "H13-N1-C2-O3 4°; N1-C2-C4-N5 -172°; C2-C4-N5-C6 -157°; C4-N5-C6-O7 -11°; N5-C6-N8-C9 170°", "delta_e_kcal_per_mol": 1.08}
{"conformer": "4", "shape": "H13-N1-C2-O3 -2°; N1-C2-C4-N5 172°; C2-C4-N5-C6 162°; C4-N5-C6-O7 9°; N5-C6-N8-C9 -166°", "delta_e_kcal_per_mol": 1.20}
{"conformer": "5", "shape": "H13-N1-C2-O3 3°; N1-C2-C4-N5 117°; C2-C4-N5-C6 87°; C4-N5-C6-O7 155°; N5-C6-N8-C9 177°; hydrogen bond N8-H···O3 1.90 Å; hydrogen bond O12-H···O7 1.73 Å", "delta_e_kcal_per_mol": 2.14}

**CCc1ccc(NC(=O)CCl)cn1**

{"conformer": "1", "shape": "C1-C2-C3-C4 105°; C5-C6-N7-C8 2°; C6-N7-C8-O9 0°; N7-C8-C10-Cl11 2°", "delta_e_kcal_per_mol": 0.00}
{"conformer": "2", "shape": "C1-C2-C3-C4 106°; C5-C6-N7-C8 175°; C6-N7-C8-O9 1°; N7-C8-C10-Cl11 0°", "delta_e_kcal_per_mol": 1.15}